## Reaction enthalpies from bond strengths (computed, isolated molecules, 298.15 K, bond dissociation enthalpies in kcal/mol, ±0.6 kcal/mol)

CN(C)c1cccc(S(=O)(=O)NCCl)c1 + chloromethane (CCl) -> CC(Cl)NS(=O)(=O)c1cccc(N(C)C)c1 + hydrogen chloride (Cl); broken C-H in CN(C)c1cccc(S(=O)(=O)NCCl)c1 95.6, C-Cl in chloromethane (CCl) 83.6; formed C-C in CC(Cl)NS(=O)(=O)c1cccc(N(C)C)c1 88.1, H-Cl in hydrogen chloride (Cl) 103.0; ΔH 179.2 - 191.1 = -11.9 kcal/mol

CN(C)C1CCC(C(=O)O)CC1C(C)(C)C + hydrogen chloride (Cl) -> chloromethane (CCl) + CC(C)C1CC(C(=O)O)CCC1N(C)C; broken C-C in CN(C)C1CCC(C(=O)O)CC1C(C)(C)C 82.4, Cl-H in hydrogen chloride (Cl) 103.0; formed C-Cl in chloromethane (CCl) 83.6, C-H in CC(C)C1CC(C(=O)O)CCC1N(C)C 95.7; ΔH 185.4 - 179.3 = 6.1 kcal/mol

C=CC(OC=CCO)P(C)C + hydrogen chloride (Cl) -> C=CC(Cl)(OC=CCO)P(C)C + hydrogen ([H][H]); broken C-H in C=CC(OC=CCO)P(C)C 82.5, Cl-H in hydrogen chloride (Cl) 103.0; formed C-Cl in C=CC(Cl)(OC=CCO)P(C)C 68.3, H-H in hydrogen ([H][H]) 104.1; ΔH 185.5 - 172.4 = 13.1 kcal/mol